**Geometry, calculated (isolated molecules, Å, at the energy minimum)**

24
C7H13BO3
H 1.8329 -0.2540 -1.4706
C 0.1629 -1.6373 0.9068
B -0.2749 2.2211 1.0891
H 0.6033 -0.3163 2.6148
C -0.5475 -1.3304 -0.4215
H 1.1518 -0.2665 -3.1082
O -0.3293 3.1579 0.0951
H -1.6657 0.5753 -0.5176
C 0.1123 0.7362 0.7517
H -0.1243 2.7757 -0.7639
C 0.9141 -0.3785 -2.0540
C -0.0730 -0.3901 1.7653
H 1.1745 0.7441 0.4690
H -0.4698 -1.9589 -2.4996
O -0.0313 0.6319 -1.7129
H -0.1932 -2.5592 1.3644
H -0.7807 3.5370 2.4093
H 1.2366 -1.7506 0.7330
H -1.0927 -0.3846 2.1580
C -0.6368 0.2156 -0.4883
O -0.5674 2.6021 2.3625
C 0.2196 -1.6879 -1.7014
H -1.5418 -1.7736 -0.4264
H 0.9203 -2.5088 -1.5547
SMILES: OB(O)[C@H]1CC[C@@H]2CCO[C@@H]21

25
C11H10ClN3
C -1.9016 -2.3438 -2.3077
C -0.9490 1.5459 -0.5763
Cl -2.0467 -5.0315 -2.1419
C -1.5572 -3.4726 -1.5767
H -2.4655 -2.4451 -3.2228
C -0.7640 -0.9655 -0.6731
H -0.8909 3.6773 -0.3082
C 1.0696 1.5680 1.1643
N 3.0373 2.7380 2.2047
C -0.4574 2.7222 -0.0399
N 0.6704 0.3792 0.7084
H -0.5598 -4.2609 0.1478
H 3.5633 2.7913 1.3421
H 2.7897 0.6723 2.0187
C -0.4211 -2.1171 0.0386
C -0.8182 -3.3700 -0.4047
H 0.1612 -2.0161 0.9422
N 0.5550 2.7530 0.8284
H 2.4546 3.5652 2.2226
H 1.7259 1.4480 3.1674
C -0.3378 0.3588 -0.1724
C -1.5039 -1.0953 -1.8498
H -1.7582 -0.2229 -2.4346
C 2.1868 1.5625 2.1833
H -1.7827 1.5591 -1.2605
SMILES: NCc1nccc(-c2ccc(Cl)cc2)n1

27
C10H11N3O3
C -4.2771 -0.3183 -2.0787
H 3.5600 2.0093 0.3513
O -4.7388 -1.1443 -2.8432
O -1.8001 -0.4037 0.5376
C 3.4774 -0.0742 -0.1652
H 4.7600 -0.7855 -1.5677
O -1.5991 1.6629 1.4743
H -4.2142 1.5994 -1.3666
C 1.5945 -1.2778 0.7535
N 4.6796 -0.0611 -0.8739
C -1.2567 0.5234 1.4036
H 4.9272 0.8374 -1.2531
C 3.0078 1.0847 0.4578
C 2.7563 -1.2581 -0.0069
C 1.8475 1.0553 1.2162
H -5.3446 1.3046 -2.6653
C -0.1513 -0.1376 2.1850
H -0.0338 0.4267 3.1072
C -3.2261 -0.7257 -1.0950
N -2.7655 0.1576 -0.3037
C 1.1257 -0.1264 1.3786
H 1.4943 1.9648 1.6850
H 1.0469 -2.2052 0.8604
H 3.1095 -2.1668 -0.4767
H -0.4362 -1.1602 2.4235
N -4.6372 0.9801 -2.0339
H -2.9060 -1.7612 -1.1041
SMILES: NC(=O)/C=N/OC(=O)Cc1ccc(N)cc1

27
C10H11N3O3
H 1.2349 1.6845 2.3987
H 1.8940 -1.2817 -2.2013
C 1.1830 0.7807 1.8058
H 0.3424 -1.3193 4.1655
O -0.4645 0.2936 -2.0720
C 1.5477 0.8087 0.4685
O -4.1597 0.7812 -0.4965
H 0.3285 -2.4860 2.0466
H -3.4156 1.3031 -2.7956
C -2.5912 0.9191 -2.2095
C 0.7358 -0.4062 2.3941
H -1.0954 0.0515 -0.1785
H 0.6822 0.3044 4.2961
C 1.0383 -1.5171 0.2688
H -2.3498 0.0172 1.0290
C 1.4748 -0.3364 -0.3258
N 0.2941 -0.4204 3.7162
H 2.7544 0.2298 -1.9742
C 0.6732 -1.5581 1.6090
H 1.8830 1.7417 0.0327
C 1.8070 -0.2737 -1.7913
C -2.9880 0.6098 -0.7876
C 0.7789 0.4434 -2.6422
O 0.9959 1.0358 -3.6512
N -1.4980 0.8338 -2.8641
N -2.0556 0.1805 0.0829
H 0.9699 -2.4200 -0.3243
SMILES: NC(=O)/C=N\OC(=O)Cc1ccc(N)cc1

19
C3H9N3O3S
N 0.7692 -1.6363 1.2937
H -0.1084 -2.1292 1.2100
H 1.1194 1.0233 -1.2765
N 0.3018 0.4335 -1.2791
C 1.5087 -1.6849 0.0722
H -1.3320 1.7185 -1.2855
H -1.6165 2.5617 2.1856
C -0.8867 0.9464 -0.6542
H -2.5774 2.2397 0.7825
N -1.7057 2.1613 1.2700
O 0.4307 1.4310 1.3027
O 1.5473 -1.2997 -2.4907
C -0.6395 1.5290 0.7311
O -0.6461 -1.8165 -1.4043
H 2.4003 -1.0638 0.1297
S 0.6285 -1.1620 -1.4074
H -1.6073 0.1315 -0.5851
H 0.6021 -0.6802 1.5772
H 1.8116 -2.7033 -0.1719
SMILES: NCS(=O)(=O)NCC(N)=O

29
C9H11N5O4
H 1.1967 2.5219 0.9969
H 4.3026 -3.0391 0.0426
C -2.2548 0.7719 0.5324
H -5.1327 -1.9705 -0.8419
H 3.7783 -0.8997 -1.8643
O 2.1721 -1.9391 -1.1079
N -0.8682 3.5953 2.3269
C 0.0969 0.8779 0.0363
H 1.5207 -1.2490 0.5932
N 4.4721 -2.1370 -0.3787
C 3.5643 -1.8822 -1.4458
C -0.9183 2.4009 1.4336
O 0.2159 4.1601 2.4093
C -3.6013 0.2147 0.4403
H 3.6684 -2.6458 -2.2130
H -4.4045 0.6874 0.9962
H 4.3992 -1.4244 0.3331
O -5.1184 -1.2072 -0.2596
N -3.7870 -0.8152 -0.2934
N 1.8749 -0.8241 -0.2601
C -1.1334 0.2617 -0.1125
C 0.2720 1.9947 0.8326
O -1.8824 3.9249 2.9049
N -2.1102 1.8553 1.3130
H -1.0372 -0.8224 -2.0361
H 1.1590 0.3314 -1.8202
C 0.7932 -0.1032 -0.8914
C -0.6088 -0.8148 -1.0365
H -0.6290 -1.8244 -0.6299
SMILES: NCON[C@H]1Cc2c1cc([N+](=O)[O-])nc2/C=N/O